Computed conformers of N[C@@H](c1ccnnn1)[C@@H]1CN1 (isolated molecules, atoms numbered as in the SMILES, hydrogens last, ±0.4 kJ/mol):

conformer,shape,relative energy (kJ/mol)
1,H12-N1-C2-C3 152°; N1-C2-C3-C4 5°; N1-C2-C9-C10 35°; hydrogen bond N1-H···N11 2.28 Å,0.00
2,H12-N1-C2-C3 70°; N1-C2-C3-C4 27°; N1-C2-C9-C10 148°,2.27
3,H12-N1-C2-C3 -50°; N1-C2-C3-C4 -158°; N1-C2-C9-C10 -95°,5.31
4,H12-N1-C2-C3 176°; N1-C2-C3-C4 -38°; N1-C2-C9-C10 137°,7.69
5,H12-N1-C2-C3 74°; N1-C2-C3-C4 33°; N1-C2-C9-C10 157°,9.19